**Reaction enthalpies from bond strengths, computed (isolated molecules, 298.15 K, bond dissociation enthalpies in kJ/mol, machine-learned potential, ±3 kJ/mol)**

[N-]=[N+]=NC(=O)CC(=O)OCC(F)(F)F + O (water) → OC(F)(F)F + COC(=O)CC(=O)N=[N+]=[N-]: ΔH 1 kJ/mol
  broken: C-C in [N-]=[N+]=NC(=O)CC(=O)OCC(F)(F)F 404, O-H in O (water) 496
  formed: C-O in OC(F)(F)F 480, C-H in COC(=O)CC(=O)N=[N+]=[N-] 419